# Deprotonation enthalpies, computed (isolated molecules, 298.15 K, ±0.5 kcal/mol)

## N#CCOC(=O)CCO

ion formed	atom	deprotonation enthalpy (kcal/mol)
N#CCOC(=O)[CH-]CO	C	352.0
N#CCOC(=O)CC[O-]	O	356.9
N#C[CH-]OC(=O)CCO	C	359.4

## N#CCOC(=O)CCl

ion formed	atom	deprotonation enthalpy (kcal/mol)
N#CCOC(=O)[CH-]Cl	C	348.0
N#C[CH-]OC(=O)CCl	C	356.1